# Bonds broken and formed, computed (isolated molecules, 298.15 K, bond dissociation enthalpies in kJ/mol, ±2 kJ/mol)

CCCC=NCC=O + Br → O=CCN=CCCCBr + [H][H]; broken C-H in CCCC=NCC=O 424, Br-H in Br 365; formed C-Br in O=CCN=CCCCBr 299, H-H in [H][H] 435; ΔH 789 - 734 = 55 kJ/mol